Reaction energies, calculated (isolated molecules, 298.15 K, ±0.02 eV)

reaction: reaction enthalpy (eV), Gibbs energy of reaction (eV)
NCCOCCl + ClCl (chlorine) ⇌ NCC(Cl)OCCl + Cl (hydrogen chloride): -1.453, -1.414
NCCOCCl + C (methane) ⇌ CCN (ethylamine) + COCCl: 0.277, 0.184
NCCOCCl + ClCl (chlorine) ⇌ NCCOC(Cl)Cl + Cl (hydrogen chloride): -1.222, -1.190
NCCOCCl + C (methane) ⇌ CCOCCl + CN (methylamine): 0.217, 0.122
NCCOCCl + O (water) ⇌ NCCOCO + Cl (hydrogen chloride): 0.005, 0.071